**Computed electron affinities of radicals (isolated molecules, 298.15 K, ±1.9 kJ/mol)**

radical	anion	electron affinity (kJ/mol)
[CH2]C(=O)c1nnsn1	[CH2-]C(=O)c1nnsn1	241